## Bonds broken and formed (computed, gas phase, 298.15 K, bond dissociation enthalpies in kJ/mol, machine-learned potential, ±2 kJ/mol)

CCCNS(=O)(=O)CNC(C)=O + Cl (hydrogen chloride) -> CCCCl + CC(=O)NCS(N)(=O)=O; broken C-N in CCCNS(=O)(=O)CNC(C)=O 382, Cl-H in Cl (hydrogen chloride) 431; formed C-Cl in CCCCl 356, N-H in CC(=O)NCS(N)(=O)=O 448; ΔH 813 - 804 = 9 kJ/mol